Electron affinities of radicals, computed (isolated molecules, 298.15 K, ±0.02 eV)

| radical | anion | electron affinity (eV) |
| --- | --- | --- |
| [NH]CC(Cc1ccco1)=NO | [NH-]CC(Cc1ccco1)=NO | 1.257 |
| NCC(Cc1ccco1)=N[O] | NCC(Cc1ccco1)=N[O-] | 1.851 |